# Calculated bonds broken and formed (isolated molecules, 298.15 K, bond dissociation enthalpies in kcal/mol, ±0.5 kcal/mol)

Cc1c[nH]nn1 + BrBr (bromine) -> Cc1nn[nH]c1Br + Br (hydrogen bromide)
Broken: C-H in Cc1c[nH]nn1 121.1, Br-Br in BrBr (bromine) 46.0
Formed: C-Br in Cc1nn[nH]c1Br 86.6, H-Br in Br (hydrogen bromide) 87.2
ΔH = 167.1 - 173.8 = -6.7 kcal/mol